Geometry, computed (isolated molecules, Å, at the energy minimum)

**O=C(N[C@H]1CC[C@@]23NCNC[C@H]2C[C@H](NO)C[C@@H]3N1)c1ncno1, C14H23N7O3**

47
O=C(N[C@H]1CC[C@@]23NCNC[C@H]2C[C@H](NO)C[C@@H]3N1)c1ncno1 C14H23N7O3
H -2.0727 0.4330 -0.9159
C 0.8215 5.2815 3.4492
C 0.7188 0.0988 -0.3859
C 1.5202 0.0102 1.8506
H -0.7390 1.9436 -2.1077
H -2.4171 -0.1282 -2.5412
C 0.4317 -1.0334 2.1632
C -0.6598 -1.2149 1.1004
H 2.4145 -0.2789 2.4030
C -1.6209 -0.0203 -1.7996
N -0.4736 5.3647 3.5610
C -1.8401 -2.6072 -1.3276
H -0.0221 -0.8079 3.1269
H 0.9580 1.1929 -4.9041
O -0.9077 4.0770 3.2428
C 0.1529 -3.6516 -0.3138
N 1.9162 0.1075 0.4445
H 0.8468 -4.4718 -0.4916
N 0.8989 -2.4023 -0.3663
H -2.4600 -2.5521 -0.4232
H 1.4528 6.1321 3.6367
C -0.9871 -1.3629 -1.4840
C 0.0229 1.9280 2.5924
H -0.3570 -1.5892 -2.3502
C 0.8836 0.5604 -1.8210
H -1.3668 -0.3888 1.1465
N -0.5304 0.7319 -3.8208
H 1.5284 1.4354 -1.8633
N 1.2117 1.3639 2.3152
H -2.5084 -2.7227 -2.1819
O -1.0825 1.4223 2.5699
H -1.2179 -2.1187 1.3383
H 1.3395 -0.2117 -2.4471
O 0.3522 1.7215 -4.3813
C -0.5165 0.9027 -2.3684
N 1.2910 4.0468 3.0830
H 2.4644 -0.7196 0.2309
C 0.1866 3.3727 2.9778
H 0.0519 0.8370 0.0733
H 0.9633 -1.9804 2.2598
H 1.9927 2.0034 2.3069
H -1.4426 1.0287 -4.1536
H -1.3960 -4.6124 -1.2301
N -0.9010 -3.7360 -1.3316
H 1.3583 -2.3726 -1.2724
H -0.2340 -3.7619 0.7043
C -0.0256 -1.2506 -0.2940

Rotational constants (GHz): 0.377, 0.147, 0.123

**C=CC[C@](N)(O)CNC(C)=O, C7H14N2O2**

25
C=CC[C@](N)(O)CNC(C)=O C7H14N2O2
H -2.1327 0.2608 0.5182
H -0.6441 -2.5518 2.1623
H 2.8421 0.8137 0.1827
H 1.3069 -2.2011 0.9154
H 3.0201 1.3915 1.9294
H 0.2476 1.6214 -0.4380
H 1.3207 -0.9790 -0.3431
H -1.4774 -1.4308 -0.9408
H -0.7742 0.8665 1.4783
H -1.2632 2.1926 -3.4080
C -0.5154 -1.1287 0.7473
N -0.5316 1.0020 -0.5656
C -1.0447 0.2986 0.5925
C 1.0151 -1.1731 0.6847
H 1.4244 -0.2957 2.6642
O -1.9357 0.0207 -2.0296
O -1.0156 -1.9696 -0.2796
C -1.0421 0.8302 -1.8033
C 2.5556 0.7184 1.2234
C -0.4522 1.6808 -2.8961
H 0.2634 2.4123 -2.5282
C 1.6874 -0.2149 1.6160
N -0.9387 -1.5888 2.0519
H 0.0361 1.0282 -3.6165
H -1.9516 -1.6042 2.0825

Rotational constants (GHz): 1.452, 0.832, 0.612